# Tautomers (calculated, gas phase, 298.15 K, from a machine-learned potential, ±0.3 kcal/mol)

tautomer A: tautomer B; ΔH (A to B) (kcal/mol); ΔG (A to B) (kcal/mol); B at equilibrium (%)
NC(=O)CC1CC1: N=C(O)CC1CC1; 9.8; 11.0; <1
NC(O)=CC1CC1: N=C(O)CC1CC1; -11.2; -11.1; >99
NC(O)=CC1CCC1: N=C(O)CC1CCC1; -12.0; -11.6; >99
NC(=O)CC1CCC1: N=C(O)CC1CCC1; 11.2; 11.8; <1
NC(=O)C=CO: N=C(O)CC=O; 15.5; 15.5; <1
NC(=O)CC=O: N=C(O)CC=O; 12.9; 13.1; <1
N=C(O)C=CO: N=C(O)CC=O; -0.9; -1.7; 95
NC(O)=CC=O: N=C(O)CC=O; 10.4; 9.5; <1